Geometry, computed (isolated molecules, Å, at the energy minimum)

37
C12H21NO2S
C 0.3170 -2.0263 -0.1280
H -2.8621 0.5434 2.4833
H -1.2419 -1.3223 2.0133
C 0.2843 -0.4898 -0.1748
H 2.7086 1.3857 1.5668
H -0.4862 1.9801 -1.5912
C 0.3483 1.4092 -1.9977
H 2.2385 -2.8917 0.1124
H 1.0096 1.3920 1.9792
H -3.0877 0.2600 0.2558
H -1.4128 1.4931 2.8266
C 1.4933 2.5222 0.2144
C -0.9561 0.0555 0.5587
H 2.0320 -2.1912 -1.4864
H 0.9891 -0.6043 -2.2173
H 0.2967 1.5126 -3.0829
C 1.5252 -2.7402 -0.6985
H -0.8659 1.1458 0.5535
N -0.9696 -0.3500 1.9567
O -0.5570 -2.6844 0.3988
S 1.8782 2.2393 -1.5249
H 2.4201 -0.1966 -0.1922
H 2.1210 3.3545 0.5295
H -1.7953 0.0891 3.8165
H -1.2634 -1.6199 -2.1484
H 1.2107 -3.7164 -1.0569
C 1.7054 1.3216 1.1416
C -1.8152 0.4792 2.8011
C -2.2544 -0.2828 -0.1856
H 1.7837 -0.7679 1.3408
C -1.1518 -0.5310 -2.2261
C 1.6043 -0.0697 0.5209
H -1.2454 -0.2534 -3.2752
H -2.4521 -1.3552 -0.1110
H 0.4626 2.8774 0.2474
O -2.2130 0.1120 -1.5484
C 0.2012 -0.0797 -1.6717

Structure: CN[C@@H]1COC[C@H]2CSCCC[C@]21C(C)=O

27
C10H13NO3
H -1.2687 -0.9565 -1.6010
H 0.3343 0.9895 3.4759
C 1.7221 -1.3064 3.9103
O 0.7190 0.5625 -2.2275
C 1.2654 -0.7313 2.5995
H -2.5916 0.0513 -4.7123
H -0.9802 2.4684 -1.7664
C 0.0846 0.9800 1.3497
H -2.2137 0.2961 -0.7850
H -2.0216 -1.2316 -3.7048
C 0.3527 0.3187 0.1538
H 1.3093 -1.3771 -0.7387
N -2.3109 -0.2786 -3.8063
O -2.1652 1.8407 -3.0575
H 2.0127 -0.5200 4.6048
H 1.4917 1.1173 -2.0869
C -1.4667 0.1129 -1.5564
O -0.3864 2.2147 -1.0387
C 0.5405 0.4590 2.5549
H 2.1054 -2.3017 1.4056
H 0.9222 -1.8812 4.3789
C 1.0820 -0.8673 0.1873
H 2.5716 -1.9727 3.7722
C -1.9977 0.6431 -2.8694
C -0.1773 0.8448 -1.1654
C 1.5327 -1.3831 1.3968
H -0.4661 1.9086 1.3268

Structure: Cc1ccc(C(O)(O)CC(N)=O)cc1